Calculated geometry (gas phase, Å, at the energy minimum):

COC[C@H]1O[C@@H]1CN, C5H11NO2:

Rotational constants (GHz): 6.551, 0.895, 0.835

19
COC[C@H]1O[C@@H]1CN C5H11NO2
H -3.267 0.518 -0.119
H -1.846 0.424 1.811
H -2.116 -1.314 1.844
H 2.043 -1.367 0.607
C 0.410 -0.011 0.480
H 2.337 0.772 -2.199
C 2.465 1.277 -1.238
H 1.445 -1.072 -1.042
H -0.927 -1.509 -0.394
H 1.574 1.874 -1.039
H 3.334 1.926 -1.284
C 1.671 -0.603 -0.077
H 0.535 0.586 1.378
C -0.894 -0.626 0.238
N -3.334 -0.254 0.532
O -0.506 0.559 -0.469
O 2.710 0.338 -0.208
C -2.047 -0.447 1.186
H -3.585 -1.071 -0.008

COC[C@H]1O[C@H]1F, C4H7FO2:

Rotational constants (GHz): 5.926, 1.584, 1.460

14
COC[C@H]1O[C@H]1F C4H7FO2
C 0.238 -1.719 -1.130
O 1.195 0.414 1.052
H 0.507 1.904 2.375
H -1.780 0.759 -0.522
H -0.013 -2.700 -1.520
H 0.814 -1.829 -0.211
C 0.477 1.553 1.352
F 0.644 2.588 0.492
O -0.986 -1.044 -0.905
C -0.260 0.383 0.905
H 0.847 -1.181 -1.861
H -0.130 0.823 -1.175
H -0.755 -0.239 1.642
C -0.797 0.288 -0.493

COC[C@H]1O[C@@H]1N, C4H9NO2:

Rotational constants (GHz): 7.595, 1.397, 1.278

16
COC[C@H]1O[C@@H]1N C4H9NO2
O -2.035 0.417 0.481
H -1.622 -1.399 -0.260
C -1.091 -0.605 0.264
C 1.358 -0.844 -0.531
N 2.172 -0.946 -1.677
H -0.189 0.363 -1.483
H -1.219 1.026 2.287
H 1.492 -1.666 0.161
O 1.197 0.427 0.130
C 0.076 -0.160 -0.567
H -0.703 1.969 0.878
H 3.149 -1.002 -1.430
C -1.544 1.440 1.328
H -0.717 -0.997 1.218
H 2.042 -0.153 -2.290
H -2.365 2.131 1.492